**Geometry and vibrations (computed, isolated molecules, Å, at the energy minimum)**

COC(=O)[C@@H]1OC[C@@H]2S[C@](C(=O)OC)(C(F)(F)F)C[C@H]2O1, C11H13F3O6S:

Harmonic vibrations (cm^-1): 26, 30, 44, 55, 70, 81, 103, 143, 148, 155, 163, 167, 205, 215, 235, 251, 282, 288, 318, 343, 352, 362, 371, 396, 420, 442, 463, 501, 539, 550, 565, 619, 643, 680, 690, 750, 798, 826, 850, 874, 915, 933, 946, 959, 1000, 1014, 1031, 1055, 1090, 1107, 1131, 1135, 1165, 1180, 1186, 1186, 1197, 1206, 1219, 1220, 1231, 1246, 1263, 1283, 1310, 1329, 1333, 1341, 1370, 1375, 1396, 1406, 1428, 1479, 1479, 1498, 1498, 1506, 1507, 1508, 1523, 1796, 1804, 2998, 3056, 3068, 3071, 3073, 3088, 3116, 3140, 3148, 3151, 3156, 3187, 3189
Zero-point energy: 157.6 kcal/mol
Entropy at 298.15 K (vibrations below 60 cm^-1 counted as 60): 612.3 J/(mol K)
Rotational constants (GHz): 0.557, 0.182, 0.162

34
C11H13F3O6S
C 1.1418 -0.3892 4.6637
O 1.6356 0.1527 3.4305
C 1.0342 1.2795 3.0456
O 0.1487 1.8227 3.6498
C 1.6758 1.8190 1.7494
O 0.9606 2.9006 1.2454
C -0.3253 2.5643 0.7143
C -0.0972 1.4942 -0.3339
S -1.5618 0.7118 -1.0370
C -0.6311 -0.8530 -1.3834
C -0.4986 -0.9563 -2.9039
O 0.4953 -0.6532 -3.5087
O -1.6309 -1.3654 -3.4690
C -1.6010 -1.4095 -4.9028
C -1.4087 -2.0338 -0.7998
F -0.9027 -3.1864 -1.2603
F -1.2986 -2.0635 0.5334
F -2.7048 -2.0143 -1.0845
C 0.7519 -0.7369 -0.7162
C 0.6251 0.3403 0.3342
O 1.8772 0.7863 0.8144
H 0.0845 -0.6228 4.5733
H 1.7215 -1.2876 4.8375
H 1.2828 0.3256 5.4698
H 2.6651 2.1960 1.9992
H -0.7214 3.4877 0.3024
H -0.9875 2.2046 1.5045
H 0.5334 1.8935 -1.1293
H -1.3894 -0.4211 -5.3005
H -0.8383 -2.1065 -5.2388
H -2.5877 -1.7435 -5.1991
H 1.0671 -1.6923 -0.3025
H 1.4725 -0.4240 -1.4686
H 0.0119 -0.0194 1.1709

COC(=O)[C@@H]1OCC[C@@H](C(=O)[C@@H]2C[C@@H]3C[C@H](P(C)C)[C@@H]3CN2)S1, C16H26NO4PS:

Harmonic vibrations (cm^-1): 8, 22, 35, 44, 50, 59, 80, 101, 119, 131, 138, 173, 177, 189, 197, 208, 212, 221, 248, 259, 273, 292, 296, 309, 322, 341, 354, 373, 389, 399, 438, 473, 489, 506, 527, 555, 626, 654, 670, 684, 688, 725, 728, 753, 769, 803, 818, 820, 824, 856, 864, 872, 883, 902, 914, 920, 929, 961, 962, 980, 992, 997, 1017, 1031, 1042, 1054, 1061, 1095, 1109, 1118, 1131, 1155, 1180, 1184, 1191, 1201, 1202, 1207, 1216, 1229, 1236, 1254, 1263, 1278, 1279, 1285, 1295, 1299, 1311, 1315, 1326, 1327, 1352, 1358, 1369, 1378, 1380, 1396, 1405, 1422, 1464, 1467, 1472, 1476, 1478, 1480, 1482, 1489, 1499, 1501, 1506, 1514, 1515, 1760, 1793, 2938, 2947, 3016, 3021, 3023, 3040, 3047, 3048, 3057, 3062, 3066, 3067, 3077, 3080, 3103, 3106, 3107, 3109, 3109, 3116, 3122, 3124, 3136, 3144, 3179, 3546
Zero-point energy: 258.5 kcal/mol
Entropy at 298.15 K (vibrations below 60 cm^-1 counted as 60): 683.8 J/(mol K)
Rotational constants (GHz): 0.291, 0.201, 0.151

49
C16H26NO4PS
C 3.2857 2.0268 -0.9344
O 3.5577 0.6245 -1.0909
C 2.6861 -0.0186 -1.8716
O 1.7885 0.5156 -2.4704
C 2.9826 -1.5134 -1.8719
O 2.5505 -2.1797 -3.0082
C 1.1335 -2.2618 -3.2258
C 0.3714 -2.8812 -2.0681
C 0.5916 -2.1086 -0.7816
C -0.2404 -2.6283 0.3779
O -0.9094 -3.6291 0.2554
C -0.1882 -1.8770 1.7156
C -1.5830 -1.8365 2.3626
C -2.3101 -0.5359 2.0757
C -2.4120 -0.0138 0.6198
C -1.9457 1.3812 1.1149
P -0.7210 2.3098 0.1003
C -0.9897 3.9908 0.8032
C -1.7231 2.4687 -1.4313
C -1.5094 0.7368 2.4633
C -0.0330 0.4071 2.5963
N 0.3497 -0.5310 1.5495
S 2.3504 -2.2312 -0.3137
H 2.2894 2.1658 -0.5208
H 3.3529 2.5289 -1.8961
H 4.0482 2.3930 -0.2568
H 4.0613 -1.6456 -1.8150
H 0.7463 -1.2692 -3.4473
H 1.0428 -2.8847 -4.1119
H 0.6644 -3.9191 -1.9160
H -0.6918 -2.8722 -2.3189
H 0.3675 -1.0435 -0.8954
H 0.4561 -2.5064 2.3492
H -2.1452 -2.7034 2.0183
H -1.4782 -1.9344 3.4448
H -3.2913 -0.5493 2.5494
H -3.3961 -0.0544 0.1566
H -1.6873 -0.4773 -0.0478
H -2.8156 2.0231 1.2813
H -0.4336 4.7262 0.2219
H -2.0457 4.2679 0.8079
H -0.6138 4.0212 1.8264
H -2.7255 2.8489 -1.2250
H -1.8025 1.4955 -1.9149
H -1.2207 3.1429 -2.1241
H -1.8517 1.2631 3.3550
H 0.1629 0.0206 3.6076
H 0.5719 1.3067 2.4713
H 1.3526 -0.5594 1.4340

COC(=O)[C@@H]1OCC[C@@H](O)[C@@]1(C=O)S[C@@H](C)Oc1ncccn1, C14H18N2O6S:

Harmonic vibrations (cm^-1): 18, 36, 43, 48, 60, 78, 94, 111, 123, 142, 155, 175, 182, 189, 205, 212, 246, 257, 261, 277, 297, 313, 317, 345, 360, 390, 412, 417, 441, 453, 473, 520, 538, 552, 614, 640, 653, 663, 690, 726, 769, 778, 808, 823, 853, 855, 887, 913, 972, 973, 989, 1005, 1007, 1010, 1029, 1034, 1045, 1052, 1086, 1094, 1112, 1116, 1123, 1142, 1151, 1156, 1170, 1185, 1216, 1234, 1243, 1256, 1270, 1311, 1313, 1317, 1343, 1355, 1367, 1376, 1387, 1401, 1420, 1424, 1427, 1434, 1459, 1476, 1480, 1480, 1492, 1497, 1500, 1506, 1511, 1617, 1632, 1756, 1808, 3032, 3042, 3043, 3046, 3049, 3066, 3068, 3105, 3123, 3132, 3133, 3142, 3150, 3178, 3181, 3186, 3230, 3735
Zero-point energy: 202.7 kcal/mol
Entropy at 298.15 K (vibrations below 60 cm^-1 counted as 60): 653.1 J/(mol K)
Rotational constants (GHz): 0.365, 0.193, 0.163

41
C14H18N2O6S
C 3.4247 -0.3998 2.2369
O 2.4421 -1.2483 1.6285
C 2.3135 -1.0847 0.3073
O 3.0020 -0.3573 -0.3573
C 1.1662 -1.9325 -0.2172
O 1.5903 -2.5416 -1.4109
C 0.6526 -3.5374 -1.8226
C -0.6895 -2.9106 -2.1478
C -1.2040 -2.0829 -0.9785
O -1.5664 -2.9858 0.0489
C -0.1104 -1.1088 -0.4984
C 0.1648 -0.0255 -1.5329
O -0.6064 0.2199 -2.4300
S -0.5678 -0.2838 1.0706
C -2.0025 0.7527 0.5787
C -3.3203 0.1237 0.9604
O -1.9166 1.9636 1.3169
C -1.0248 2.8874 0.9113
N -0.9417 3.9355 1.7275
C -0.0806 4.8753 1.3499
C 0.6840 4.7783 0.1922
C 0.5004 3.6378 -0.5670
N -0.3581 2.6768 -0.2140
H 4.4021 -0.5845 1.8003
H 3.4154 -0.6543 3.2897
H 3.1544 0.6428 2.0889
H 0.9255 -2.6865 0.5378
H 0.5495 -4.2838 -1.0301
H 1.0906 -4.0085 -2.6984
H -0.5960 -2.2683 -3.0214
H -1.4207 -3.6890 -2.3668
H -2.0658 -1.4962 -1.3056
H -1.6647 -2.4736 0.8609
H 1.0987 0.5312 -1.3976
H -1.9253 0.9483 -0.4891
H -3.4505 -0.8224 0.4388
H -4.1356 0.7924 0.6882
H -3.3545 -0.0568 2.0330
H -0.0014 5.7358 2.0017
H 1.3796 5.5499 -0.0964
H 1.0474 3.4714 -1.4862